# Conformers, computed (gas phase, atoms numbered as in the SMILES, hydrogens last, ±0.4 kJ/mol)

## N#CC(=O)C(=O)OC(F)(F)F

conformer: shape | energy above the lowest (kJ/mol)
1: C2-C3-C5-O6 0°; C3-C5-O7-C8 180°; C5-O7-C8-F9 -180° | 0.0
2: C2-C3-C5-O6 -34°; C3-C5-O7-C8 -28°; C5-O7-C8-F9 -148° | 23.3

11
N#CC(=O)C(=O)OC(F)(F)F conformer 1, 0.0 kJ/mol
N -2.27 -3.11 0.10
C -1.90 -2.02 0.25
C -1.48 -0.64 0.47
O -2.18 0.18 1.01
C -0.08 -0.34 -0.06
O 0.60 -1.16 -0.59
O 0.23 0.96 0.17
C 1.47 1.41 -0.24
F 1.54 2.68 0.09
F 2.44 0.75 0.36
F 1.61 1.29 -1.55

11
N#CC(=O)C(=O)OC(F)(F)F conformer 2, 23.3 kJ/mol
N 1.77 -0.66 3.01
C 1.30 -0.16 2.07
C 0.64 0.46 0.92
O 0.02 1.48 1.01
C 0.93 -0.24 -0.40
O 1.99 -0.75 -0.59
O 0.02 -0.17 -1.41
C -1.33 -0.01 -1.19
F -1.95 -0.64 -2.17
F -1.70 -0.56 -0.04
F -1.69 1.25 -1.20

## C(C[C@H]1CCSC[C@H]2CC[C@H]2S1)C[C@H]1CCN[C@H]2CCCC[C@H]12

1: C13-C1-C2-C3 -178°; C1-C2-C3-C4 166°; C2-C1-C13-C14 176°; C1-C13-C14-C15 61°; C13 on C14 equatorial; C19 on C18 equatorial; C22 on C23 equatorial; N17 on C18 equatorial; C14 on C23 equatorial | 0.0
2: C13-C1-C2-C3 174°; C1-C2-C3-C4 56°; C2-C1-C13-C14 176°; C1-C13-C14-C15 -70°; C13 on C14 equatorial; C19 on C18 equatorial; C22 on C23 equatorial; N17 on C18 equatorial; C14 on C23 equatorial | 0.9
3: C13-C1-C2-C3 67°; C1-C2-C3-C4 71°; C2-C1-C13-C14 -180°; C1-C13-C14-C15 179° | 6.9
4: C13-C1-C2-C3 -78°; C1-C2-C3-C4 180°; C2-C1-C13-C14 71°; C1-C13-C14-C15 65° | 8.0
5: C13-C1-C2-C3 -178°; C1-C2-C3-C4 58°; C2-C1-C13-C14 95°; C1-C13-C14-C15 -67°; C13 on C14 equatorial; C19 on C18 equatorial; C22 on C23 equatorial; N17 on C18 equatorial; C14 on C23 equatorial | 8.8